# Geometry and vibrations (computed, gas phase, Å, at the energy minimum)

## C(=N/c1ccccn1)/C1CCNCC1, C11H15N3

29
C(=N/c1ccccn1)/C1CCNCC1 C11H15N3
H 0.083 -1.804 -1.131
H 0.447 2.161 -1.978
H 2.131 2.452 -2.438
H 2.519 -0.884 0.925
C 1.433 1.686 -2.104
H -2.773 0.849 4.135
C -0.546 -0.694 2.116
H 1.785 -1.555 -1.557
C 1.878 1.119 -0.765
H -0.307 0.501 3.881
C -2.379 0.252 3.324
H 2.891 0.723 -0.873
H 1.905 1.911 -0.014
C 1.456 -0.637 0.937
C 0.938 -0.004 -0.318
H -0.590 0.016 -2.633
N 0.838 -0.914 2.016
C 0.423 -0.404 -2.739
N -1.352 -1.289 1.235
H 0.392 -1.148 -3.534
H -3.299 -1.630 0.681
N 1.402 0.617 -3.094
C -3.233 -0.363 2.413
C 0.820 -1.057 -1.426
H -4.306 -0.265 2.489
C -2.670 -1.124 1.401
H -0.056 0.411 -0.135
C -1.015 0.072 3.188
H 1.184 1.000 -4.003

Vibrational wavenumbers, cm⁻¹: 34, 46, 64, 119, 145, 208, 254, 324, 331, 386, 414, 424, 460, 488, 526, 562, 592, 634, 676, 755, 798, 805, 827, 828, 870, 895, 909, 917, 972, 982, 1002, 1006, 1007, 1008, 1065, 1069, 1110, 1116, 1119, 1161, 1174, 1179, 1183, 1232, 1249, 1268, 1275, 1310, 1315, 1325, 1332, 1356, 1374, 1397, 1427, 1431, 1464, 1477, 1488, 1491, 1502, 1505, 1514, 1611, 1639, 1712, 2933, 2935, 3031, 3034, 3056, 3080, 3084, 3085, 3087, 3105, 3172, 3191, 3211, 3217, 3540
Zero-point energy: 157.1 kcal/mol
Entropy at 298.15 K (vibrations below 60 cm^-1 counted as 60): 454.0 J/(mol K)
Rotational constants (GHz): 1.441, 0.380, 0.353

## C(=N\c1ccccn1)/C1CCNCC1, C11H15N3

29
C(=N\c1ccccn1)/C1CCNCC1 C11H15N3
C 0.171 0.509 0.393
H 0.812 0.419 -2.224
H -0.924 2.851 -2.849
H -0.736 -2.226 2.828
C 0.298 -1.924 2.898
C -0.499 1.879 -3.116
C 2.454 -1.944 3.924
H 0.154 2.039 -3.973
N -1.600 1.018 -3.526
H 3.144 -2.268 4.689
H 1.070 2.059 -1.636
H -1.330 -0.863 -1.452
C 0.821 -1.061 1.934
C 0.301 1.341 -1.931
C -1.754 0.111 -1.196
H 0.985 1.140 0.760
H -3.249 0.013 -2.757
C 1.128 -2.362 3.915
C -0.632 1.037 -0.752
H 3.910 -0.763 2.874
C -2.478 0.698 -2.404
H -2.983 1.624 -2.113
N 2.092 -0.658 1.928
H -1.224 0.158 -3.907
H -2.451 -0.059 -0.374
H -1.065 1.993 -0.428
H 0.752 -3.025 4.682
C 2.882 -1.100 2.910
N -0.048 -0.637 0.904

Vibrational wavenumbers, cm⁻¹: 27, 51, 71, 101, 175, 196, 239, 270, 301, 354, 416, 429, 464, 495, 517, 545, 587, 632, 714, 754, 785, 796, 814, 823, 876, 899, 912, 923, 968, 976, 985, 1004, 1010, 1012, 1035, 1064, 1085, 1116, 1120, 1144, 1160, 1166, 1198, 1257, 1263, 1277, 1291, 1292, 1316, 1325, 1356, 1366, 1372, 1389, 1401, 1413, 1470, 1474, 1489, 1492, 1499, 1500, 1501, 1613, 1640, 1698, 2983, 3018, 3021, 3024, 3039, 3053, 3070, 3087, 3090, 3092, 3173, 3192, 3212, 3219, 3505
Zero-point energy: 156.8 kcal/mol
Entropy at 298.15 K (vibrations below 60 cm^-1 counted as 60): 457.0 J/(mol K)
Rotational constants (GHz): 2.355, 0.277, 0.254

## Cc1ccc(CNC(=O)CN)cc1, C10H14N2O

27
Cc1ccc(CNC(=O)CN)cc1 C10H14N2O
C 1.311 -1.391 -0.104
H 1.293 -1.092 -4.397
C -0.077 1.717 1.574
H 0.646 0.511 -4.105
N 0.810 -1.325 -1.464
H -0.984 2.544 4.232
H -2.423 1.546 4.046
H 1.258 -2.425 0.236
H -0.034 -1.804 -1.735
O 2.303 0.230 -2.186
H -0.356 -2.105 1.934
H -2.139 2.905 2.956
C 0.549 -0.499 0.842
H -1.626 -0.629 3.445
H 1.282 1.313 -0.041
C 0.642 0.891 0.723
C -0.904 1.187 2.569
H 0.006 2.791 1.470
C -0.272 -1.030 1.829
N -0.672 -1.146 -3.696
H 2.357 -1.094 -0.144
C 0.645 -0.516 -3.737
H -1.383 -0.472 -3.449
H -0.920 -1.518 -4.601
C 1.334 -0.488 -2.381
C -1.657 2.094 3.501
C -0.991 -0.196 2.683

Vibrational wavenumbers, cm⁻¹: 20, 29, 33, 57, 108, 120, 191, 215, 243, 255, 325, 364, 405, 414, 471, 506, 543, 595, 646, 655, 668, 723, 767, 827, 841, 854, 862, 872, 959, 963, 997, 1002, 1035, 1043, 1065, 1090, 1113, 1131, 1176, 1203, 1232, 1246, 1254, 1289, 1329, 1332, 1354, 1389, 1398, 1417, 1446, 1482, 1486, 1495, 1503, 1555, 1566, 1625, 1666, 1666, 1740, 3038, 3050, 3064, 3104, 3104, 3120, 3126, 3163, 3168, 3181, 3187, 3525, 3594, 3612
Zero-point energy: 144.2 kcal/mol
Entropy at 298.15 K (vibrations below 60 cm^-1 counted as 60): 482.9 J/(mol K)
Rotational constants (GHz): 1.661, 0.366, 0.362

## O=C(Nc1ncccn1)c1cnccn1, C9H7N5O

22
O=C(Nc1ncccn1)c1cnccn1 C9H7N5O
C -4.252 1.071 0.390
H -0.039 -0.500 0.924
C 0.593 0.276 -0.833
C -3.488 1.443 -0.704
O 0.450 0.888 -1.865
C -1.688 0.418 0.170
C 3.001 -0.169 -1.341
H 3.347 -2.051 1.875
C 3.238 -1.505 0.949
N -0.356 0.036 0.128
H -3.912 2.019 -1.516
H 2.871 0.378 -2.263
H -4.115 0.002 2.261
N -2.317 0.000 1.277
H -5.293 1.337 0.476
N -2.199 1.124 -0.832
C 4.312 -1.342 0.080
N 4.203 -0.676 -1.070
C -3.599 0.335 1.370
N 2.038 -0.997 0.678
H 5.281 -1.760 0.317
C 1.925 -0.328 -0.470

Vibrational wavenumbers, cm⁻¹: 27, 40, 72, 87, 155, 204, 221, 290, 362, 393, 407, 447, 489, 534, 623, 636, 643, 719, 747, 758, 789, 808, 822, 879, 886, 918, 981, 1000, 1004, 1005, 1008, 1039, 1069, 1093, 1116, 1140, 1193, 1201, 1225, 1270, 1310, 1316, 1363, 1431, 1454, 1479, 1503, 1559, 1581, 1621, 1626, 1635, 1782, 3180, 3182, 3184, 3201, 3217, 3228, 3568
Zero-point energy: 101.1 kcal/mol
Entropy at 298.15 K (vibrations below 60 cm^-1 counted as 60): 451.5 J/(mol K)
Rotational constants (GHz): 2.115, 0.292, 0.256

## CP(C)CC(=O)O/N=C/C(F)(F)F, C6H9F3NO2P

22
CP(C)CC(=O)O/N=C/C(F)(F)F C6H9F3NO2P
H 2.164 -1.207 3.226
C -2.109 0.596 -1.859
H 2.241 0.177 -1.246
H 1.231 0.182 2.622
F -3.996 1.525 -0.790
C 0.725 1.033 -0.012
O -0.096 0.598 -1.047
O 0.353 1.722 0.886
C 2.079 0.441 -0.204
P 2.356 -1.089 0.833
C 2.155 -0.384 2.512
C 0.729 -1.925 0.664
H -1.698 0.080 -2.720
F -3.902 1.600 -2.942
H 2.828 1.168 0.106
H 0.571 -2.230 -0.370
N -1.428 0.971 -0.856
H 2.999 0.265 2.739
H 0.750 -2.823 1.280
H -0.105 -1.301 0.988
C -3.584 0.877 -1.863
F -4.261 -0.275 -1.945

Vibrational wavenumbers, cm⁻¹: 18, 30, 43, 73, 98, 118, 151, 184, 215, 222, 246, 259, 262, 297, 330, 421, 437, 467, 557, 586, 597, 680, 700, 723, 728, 780, 785, 841, 864, 925, 936, 942, 973, 978, 985, 1095, 1190, 1203, 1206, 1255, 1320, 1324, 1339, 1391, 1456, 1463, 1469, 1480, 1483, 1702, 1844, 3028, 3035, 3083, 3116, 3126, 3131, 3131, 3147, 3164
Zero-point energy: 96.7 kcal/mol
Entropy at 298.15 K (vibrations below 60 cm^-1 counted as 60): 510.8 J/(mol K)
Rotational constants (GHz): 1.649, 0.263, 0.254